**Conformers, computed (gas phase, atoms numbered as in the SMILES, hydrogens last, machine-learned potential, ±0.1 kcal/mol)**

**FC(F)(F)C[C@@H](NC[C@@H]1CSc2sccc2C1)[C@@H]1CCNCS1**

conformer	shape	relative energy (kcal/mol)
1	F1-C2-C5-C6 52°; C2-C5-C6-N7 62°; C5-C6-N7-C8 56°; C6-N7-C8-C9 177°; N7-C8-C9-C10 -64°; C6 on C18 axial	0.00
2	F1-C2-C5-C6 83°; C2-C5-C6-N7 167°; C5-C6-N7-C8 -159°; C6-N7-C8-C9 176°; N7-C8-C9-C10 -64°; C6 on C18 equatorial	2.23
3	F1-C2-C5-C6 163°; C2-C5-C6-N7 54°; C5-C6-N7-C8 71°; C6-N7-C8-C9 -178°; N7-C8-C9-C10 57°; C6 on C18 equatorial	4.14
4	F1-C2-C5-C6 -48°; C2-C5-C6-N7 168°; C5-C6-N7-C8 49°; C6-N7-C8-C9 173°; N7-C8-C9-C10 54°; C6 on C18 equatorial	4.36
5	F1-C2-C5-C6 52°; C2-C5-C6-N7 82°; C5-C6-N7-C8 -104°; C6-N7-C8-C9 -171°; N7-C8-C9-C10 -59°; C6 on C18 equatorial	4.36

**FC(F)(F)C[C@@H](NC[C@@H]1CSc2sccc2C1)[C@H]1CCNCS1**

conformer	shape	relative energy (kcal/mol)
1	F1-C2-C5-C6 177°; C2-C5-C6-N7 76°; C5-C6-N7-C8 -133°; C6-N7-C8-C9 -71°; N7-C8-C9-C10 -61°; C6 on C18 equatorial	0.00
2	F1-C2-C5-C6 57°; C2-C5-C6-N7 135°; C5-C6-N7-C8 -67°; C6-N7-C8-C9 -77°; N7-C8-C9-C10 -63°; C6 on C18 equatorial	0.52
3	F1-C2-C5-C6 171°; C2-C5-C6-N7 61°; C5-C6-N7-C8 57°; C6-N7-C8-C9 176°; N7-C8-C9-C10 -65°; C6 on C18 equatorial	1.33
4	F1-C2-C5-C6 57°; C2-C5-C6-N7 149°; C5-C6-N7-C8 -85°; C6-N7-C8-C9 170°; N7-C8-C9-C10 59°; C6 on C18 equatorial	2.06
5	F1-C2-C5-C6 -63°; C2-C5-C6-N7 69°; C5-C6-N7-C8 47°; C6-N7-C8-C9 170°; N7-C8-C9-C10 61°; C6 on C18 equatorial	2.83

**FC(F)(F)C[C@@H](NC[C@H]1CSc2sccc2C1)[C@@H]1CCNCS1**

conformer	shape	relative energy (kcal/mol)
1	F1-C2-C5-C6 52°; C2-C5-C6-N7 73°; C5-C6-N7-C8 -179°; C6-N7-C8-C9 61°; N7-C8-C9-C10 56°; C6 on C18 equatorial	0.00
2	F1-C2-C5-C6 45°; C2-C5-C6-N7 59°; C5-C6-N7-C8 -175°; C6-N7-C8-C9 166°; N7-C8-C9-C10 -57°; C6 on C18 equatorial	0.44
3	F1-C2-C5-C6 49°; C2-C5-C6-N7 58°; C5-C6-N7-C8 57°; C6-N7-C8-C9 179°; N7-C8-C9-C10 177°; C6 on C18 equatorial	0.49
4	F1-C2-C5-C6 -58°; C2-C5-C6-N7 -58°; C5-C6-N7-C8 -59°; C6-N7-C8-C9 -161°; N7-C8-C9-C10 -80°; C6 on C18 equatorial	0.89
5	F1-C2-C5-C6 52°; C2-C5-C6-N7 63°; C5-C6-N7-C8 57°; C6-N7-C8-C9 -179°; N7-C8-C9-C10 71°; C6 on C18 axial	1.26

**Nc1ccc(CSCc2ccc(N)cc2)cc1**

conformer	shape	relative energy (kcal/mol)
1	H18-N1-C2-C3 156°; C4-C5-C6-S7 53°; C5-C6-S7-C8 60°; C6-S7-C8-C9 58°; S7-C8-C9-C10 58°	0.00
2	H18-N1-C2-C3 -156°; C4-C5-C6-S7 -124°; C5-C6-S7-C8 60°; C6-S7-C8-C9 60°; S7-C8-C9-C10 56°	0.01
3	H18-N1-C2-C3 -155°; C4-C5-C6-S7 126°; C5-C6-S7-C8 -59°; C6-S7-C8-C9 -59°; S7-C8-C9-C10 124°	0.08
4	H18-N1-C2-C3 -31°; C4-C5-C6-S7 -121°; C5-C6-S7-C8 79°; C6-S7-C8-C9 -57°; S7-C8-C9-C10 128°	0.62
5	H18-N1-C2-C3 -31°; C4-C5-C6-S7 54°; C5-C6-S7-C8 54°; C6-S7-C8-C9 -80°; S7-C8-C9-C10 127°	0.66